Acidities (calculated, isolated molecules, 298.15 K, ±0.02 eV)

**CC(=O)Nc1cccnc1[N+](=O)[O-]**

| ion formed | atom | deprotonation enthalpy (eV) |
| --- | --- | --- |
| CC(=O)[N-]c1cccnc1[N+](=O)[O-] | N | 14.573 |
| [CH2-]C(=O)Nc1cccnc1[N+](=O)[O-] | C | 15.349 |

**NC(=O)c1cc(Cl)ccc1C1CC1**

| ion formed | atom | deprotonation enthalpy (eV) |
| --- | --- | --- |
| [NH-]C(=O)c1cc(Cl)ccc1C1CC1 | N | 15.201 |

**ON=Cc1ccc(B(O)O)c(Cl)c1**

| ion formed | atom | deprotonation enthalpy (eV) |
| --- | --- | --- |
| [O-]N=Cc1ccc(B(O)O)c(Cl)c1 | O | 14.897 |
| [O-]B(O)c1ccc(C=NO)cc1Cl | O | 15.090 |